Effects of one substituent (computed, gas phase, 298.15 K, ±0.5 kcal/mol)

**Bond dissociation enthalpy**

substituent: molecule, product, bond dissociation enthalpy (kcal/mol)
ethynyl: C#CC(C)(C)C (tert-butylacetylene), C#C[C](C)C + [CH3], 76.8
carboxy: CC(C)(C)C(=O)O, [CH3] + C[C](C)C(=O)O, 79.8
cyano: CC(C)(C)C#N, [CH3] + C[C](C)C#N, 80.1
carbamoyl: CC(C)(C)C(N)=O, [CH3] + C[C](C)C(N)=O, 80.2
tert-butyl: CC(C)(C)C(C)(C)C, [CH3] + C[C](C)C(C)(C)C, 84.8
acetamido: CC(=O)NC(C)(C)C, C[C](C)NC(C)=O + [CH3], 84.9
isopropyl: CC(C)C(C)(C)C, C[C](C)C(C)C + [CH3], 85.8
hydroxy: CC(C)(C)O (tert-butanol), [CH3] + C[C](C)O, 86.2
chloro: CC(C)(C)Cl, [CH3] + C[C](C)Cl, 87.8
bromo: CC(C)(C)Br, [CH3] + C[C](C)Br, 88.6
acetoxy: CC(=O)OC(C)(C)C, C[C](C)OC(C)=O + [CH3], 89.0
trifluoromethyl: CC(C)(C)C(F)(F)F, [CH3] + C[C](C)C(F)(F)F, 89.5

amino: CC(=O)CC(=O)CN, CC(=O)CC(=O)[CH]N + [H], 75.4
dimethylamino: CC(=O)CC(=O)CN(C)C, CC(=O)CC(=O)[CH]N(C)C + [H], 77.8
2-thienyl: CC(=O)CC(=O)Cc1cccs1, CC(=O)CC(=O)[CH]c1cccs1 + [H], 80.6
phenyl: CC(=O)CC(=O)Cc1ccccc1, CC(=O)CC(=O)[CH]c1ccccc1 + [H], 83.9
cyclopropyl: CC(=O)CC(=O)CC1CC1, CC(=O)CC(=O)[CH]C1CC1 + [H], 87.6
dimethylphosphino: CC(=O)CC(=O)CP(C)C, CC(=O)CC(=O)[CH]P(C)C + [H], 87.8
cyano: CC(=O)CC(=O)CC#N, CC(=O)CC(=O)[CH]C#N + [H], 90.6
chloro: CC(=O)CC(=O)CCl, CC(=O)CC(=O)[CH]Cl + [H], 90.6
fluoro: CC(=O)CC(=O)CF, CC(=O)CC(=O)[CH]F + [H], 91.6
ethyl: CCCC(=O)CC(C)=O, CC[CH]C(=O)CC(C)=O + [H], 91.7
carboxy: CC(=O)CC(=O)CC(=O)O, CC(=O)CC(=O)[CH]C(=O)O + [H], 92.3
nitro: CC(=O)CC(=O)C[N+](=O)[O-], CC(=O)CC(=O)[CH][N+](=O)[O-] + [H], 94.9

**Deprotonation enthalpy**

substituent: molecule, product, deprotonation enthalpy (kcal/mol)
carbamoyl: NC(=O)COC(=S)CC(N)=O, NC(=O)[CH-]OC(=S)CC(N)=O, 353.4
bromo: NC(=O)COC(=S)CBr, NC(=O)[CH-]OC(=S)CBr, 354.6
4-pyridyl: NC(=O)COC(=S)Cc1ccncc1, NC(=O)[CH-]OC(=S)Cc1ccncc1, 356.7
methoxy: COCC(=S)OCC(N)=O, COCC(=S)O[CH-]C(N)=O, 358.7
H: CC(=S)OCC(N)=O, CC(=S)O[CH-]C(N)=O, 361.5
4-methoxyphenyl: COc1ccc(CC(=S)OCC(N)=O)cc1, COc1ccc(CC(=S)O[CH-]C(N)=O)cc1, 362.0
4-aminophenyl: NC(=O)COC(=S)Cc1ccc(N)cc1, NC(=O)[CH-]OC(=S)Cc1ccc(N)cc1, 362.9